# Proton affinities, calculated (isolated molecules, 298.15 K, machine-learned potential, ±0.5 kcal/mol)

## CC(C)(C)C1C=N1

ion formed: atom | proton affinity (kcal/mol)
- CC(C)(C)C1C=[NH+]1: N | 201.3

## O=CC(S)C=CC(F)F

- [OH+]=CC(S)C=CC(F)F: O | 189.9
- O=CC([SH2+])C=CC(F)F: S | 183.2

## CSc1ccc(C(N)=O)nc1

- CSc1ccc(C(N)=O)[nH+]c1: N | 222.7
- CSc1ccc(C(N)=[OH+])nc1: O | 215.3
- C[SH+]c1ccc(C(N)=O)nc1: S | 191.7

## CC(C)(C)c1cc(C(=O)O)on1

- CC(C)(C)c1cc(C(=O)O)o[nH+]1: N | 207.9
- CC(C)(C)c1cc(C(O)=[OH+])on1: O | 192.5
- CC(C)(C)c1cc(C(=O)[OH2+])on1: O | 171.8

## COc1ccc(CS(C)=O)cc1

- COc1ccc(CS(C)=[OH+])cc1: O | 217.9
- C[OH+]c1ccc(CS(C)=O)cc1: O | 188.1

## CC(=O)ONC(N)=O

- CC(=O)ONC(N)=[OH+]: O | 207.4